## Heats of reaction, computed (isolated molecules, 298.15 K, ±0.4 to 1 kcal/mol)

reaction	type	heat of reaction (kcal/mol)
NC(=O)c1cc([N+](=O)[O-])cc(CO)n1 + water, O -> NC(=O)c1cccc(CO)n1 + nitric acid, O[N+](=O)[O-]	reverse of the nitration of the aromatic ring with nitric acid	26.3
Cc1cccc(CO)n1 + formamide, NC=O -> NC(=O)c1cccc(CO)n1 + methane, C	reverse of the exchange of groups with methane	-9.2
NC(=O)c1cccc(C(O)Cl)n1 + hydrogen chloride, Cl -> NC(=O)c1cccc(CO)n1 + chlorine, ClCl	reverse of the chlorination of a saturated carbon	32.9
NC(=O)c1ccc(Cl)c(CO)n1 + hydrogen chloride, Cl -> NC(=O)c1cccc(CO)n1 + chlorine, ClCl	reverse of the chlorination of the aromatic ring	28.6
hydrogen cyanide, C#N + CC1CNSC1C -> CC1SNCC1C#N + methane, C	reverse of the exchange of groups with methane	-8.5
CC1(Cl)SNCC1C#N + hydrogen chloride, Cl -> CC1SNCC1C#N + chlorine, ClCl	reverse of the chlorination of a saturated carbon	28.4
CC1SNCC1C(N)=O -> CC1SNCC1C#N + water, O	reverse of the addition of water to the C≡N bond	17.0
N#CC1CNSC1CCl + hydrogen chloride, Cl -> CC1SNCC1C#N + chlorine, ClCl	reverse of the chlorination of a saturated carbon	27.7
CS(=O)C(Cl)C(N)C#N + hydrogen chloride, Cl -> CS(=O)CC(N)C#N + chlorine, ClCl	reverse of the chlorination of a saturated carbon	27.5
CCS(C)=O + N#CCN -> CS(=O)CC(N)C#N + methane, C	reverse of the exchange of groups with methane	-3.5
N#CC(N)CS(=O)CCl + hydrogen chloride, Cl -> CS(=O)CC(N)C#N + chlorine, ClCl	reverse of the chlorination of a saturated carbon	25.5
CS(=O)CC(N)C(N)=O -> CS(=O)CC(N)C#N + water, O	reverse of the addition of water to the C≡N bond	23.5
Cc1n[nH]c(N)c1[N+](=O)[O-] + water, O -> Cc1cc(N)[nH]n1 + nitric acid, O[N+](=O)[O-]	reverse of the nitration of the aromatic ring with nitric acid	34.9
Cc1n[nH]c(N)c1Cl + hydrogen chloride, Cl -> Cc1cc(N)[nH]n1 + chlorine, ClCl	reverse of the chlorination of the aromatic ring	28.1
Nc1cc(CCl)n[nH]1 + hydrogen chloride, Cl -> Cc1cc(N)[nH]n1 + chlorine, ClCl	reverse of the chlorination of a saturated carbon	27.0
ClC1(Br)CCO1 + hydrogen chloride, Cl -> BrC1CCO1 + chlorine, ClCl	reverse of the chlorination of a saturated carbon	28.8
ClC1CCO1 + hydrogen bromide, Br -> BrC1CCO1 + hydrogen chloride, Cl	reverse of the exchange of bromine for chlorine	-1.3
NC1CCO1 + hydrogen bromide, Br -> BrC1CCO1 + ammonia, N	reverse of the exchange of bromine for amino	2.0
ClC1CC(Br)O1 + hydrogen chloride, Cl -> BrC1CCO1 + chlorine, ClCl	reverse of the chlorination of a saturated carbon	31.7
CCC1CCCCC1O -> CCC1C=CCCC1 + water, O	reverse of the addition of water to the C=C bond	10.5
CCC1CCCC(Br)C1Br -> CCC1C=CCCC1 + bromine, BrBr	reverse of the addition of bromine to the C=C bond	30.4
CCC1CCCC(Br)C1 -> CCC1C=CCCC1 + hydrogen bromide, Br	reverse of the addition of hydrogen bromide to the C=C bond	18.8
CC(Cl)C1C=CCCC1 + hydrogen chloride, Cl -> CCC1C=CCCC1 + chlorine, ClCl	reverse of the chlorination of a saturated carbon	31.5
CS(=O)c1cc(F)cc(-c2ccccc2)c1 + water, O -> CSc1cc(F)cc(-c2ccccc2)c1 + hydrogen peroxide, OO	reverse of the oxidation of the sulfur atom with hydrogen peroxide	50.2
CSc1cc(F)c([N+](=O)[O-])c(-c2ccccc2)c1 + water, O -> CSc1cc(F)cc(-c2ccccc2)c1 + nitric acid, O[N+](=O)[O-]	reverse of the nitration of the aromatic ring with nitric acid	21.4
CSc1cc(F)cc(-c2ccccc2[N+](=O)[O-])c1 + water, O -> CSc1cc(F)cc(-c2ccccc2)c1 + nitric acid, O[N+](=O)[O-]	reverse of the nitration of the aromatic ring with nitric acid	26.2
CSc1cc(F)cc(-c2cccc(Cl)c2)c1 + hydrogen chloride, Cl -> CSc1cc(F)cc(-c2ccccc2)c1 + chlorine, ClCl	reverse of the chlorination of the aromatic ring	29.3
N#CC1(C(F)(F)F)CCc2cncc(Cl)c21 + hydrogen chloride, Cl -> N#CC1(C(F)(F)F)CCc2cnccc21 + chlorine, ClCl	reverse of the chlorination of the aromatic ring	26.2
N#CC1(C(F)(F)F)CCc2cncc([N+](=O)[O-])c21 + water, O -> N#CC1(C(F)(F)F)CCc2cnccc21 + nitric acid, O[N+](=O)[O-]	reverse of the nitration of the aromatic ring with nitric acid	20.9
CC1(C#N)CCc2cnccc21 + fluoroform, FC(F)F -> N#CC1(C(F)(F)F)CCc2cnccc21 + methane, C	reverse of the exchange of groups with methane	-2.5
hydrogen cyanide, C#N + CC1(C(F)(F)F)CCc2cnccc21 -> N#CC1(C(F)(F)F)CCc2cnccc21 + methane, C	reverse of the exchange of groups with methane	-2.0
C[Si](C)(C)C=CC(O)CO -> C[Si](C)(C)C=CC(O)C=O + hydrogen, [H][H]	reverse of the hydrogenation of the C=O bond	18.2
C[Si](C)(C)C=CC(O)C(=O)O + water, O -> C[Si](C)(C)C=CC(O)C=O + hydrogen peroxide, OO	reverse of the oxidation of the C(=O)-H group with hydrogen peroxide	86.5
C[Si](C)(C)C=CC(O)C(O)C#N -> C[Si](C)(C)C=CC(O)C=O + hydrogen cyanide, C#N	reverse of the addition of hydrogen cyanide to the carbonyl group	13.8
C[Si](C)(C)C(Cl)CC(O)C=O -> C[Si](C)(C)C=CC(O)C=O + hydrogen chloride, Cl	reverse of the addition of hydrogen chloride to the C=C bond	14.9
ethane, CC + CSCCCC(C)(C)C -> CSC(C)CCC(C)(C)C + methane, C	reverse of the exchange of groups with methane	-4.2
CCCC(C)(C)C + CCSC -> CSC(C)CCC(C)(C)C + methane, C	reverse of the exchange of groups with methane	-4.5
CSC(C)C(Cl)CC(C)(C)C + hydrogen chloride, Cl -> CSC(C)CCC(C)(C)C + chlorine, ClCl	reverse of the chlorination of a saturated carbon	29.8
CC(CCC(C)(C)C)S(C)=O + water, O -> CSC(C)CCC(C)(C)C + hydrogen peroxide, OO	reverse of the oxidation of the sulfur atom with hydrogen peroxide	52.5